# Bonds broken and formed (calculated, isolated molecules, 298.15 K, bond dissociation enthalpies in kcal/mol, ±0.5 kcal/mol)

OCCC=NCCl + hydrogen, [H][H] → ethanol, CCO + C=NCCl
Broken: C-C in OCCC=NCCl 94.8, H-H in hydrogen, [H][H] 104.1
Formed: C-H in ethanol, CCO 101.9, C-H in C=NCCl 98.1
ΔH = 198.9 - 200.0 = -1.1 kcal/mol

CCC=NCS(C)(=O)=O + hydrogen chloride, Cl → chloromethane, CCl + CC=NCS(C)(=O)=O
Broken: C-C in CCC=NCS(C)(=O)=O 79.2, Cl-H in hydrogen chloride, Cl 103.0
Formed: C-Cl in chloromethane, CCl 83.6, C-H in CC=NCS(C)(=O)=O 91.2
ΔH = 182.2 - 174.8 = 7.4 kcal/mol

CC(=O)OC1CCCO1 + hydrogen, [H][H] → methane, C + O=COC1CCCO1
Broken: C-C in CC(=O)OC1CCCO1 92.5, H-H in hydrogen, [H][H] 104.1
Formed: C-H in methane, C 104.7, C-H in O=COC1CCCO1 97.3
ΔH = 196.6 - 202.0 = -5.4 kcal/mol